Computed isomers (gas phase, 298.15 K)

C18H23F3N2O (±1.4 kJ/mol)

| isomer | relative enthalpy (kJ/mol) |
| --- | --- |
| Oc1cccc(/C=N/[C@@]23CCCCC[C@H]2CCC[C@H]3C(F)(F)F)n1 | 1 |
| Oc1cccc(/C=N/[C@@]23CCCCC[C@H]2CCC[C@@H]3C(F)(F)F)n1 | 15 |
| Oc1cccc(/C=N\[C@@]23CCCCC[C@@H]2CCC[C@@H]3C(F)(F)F)n1 | 42 |
| Oc1cccc(/C=N/[C@@]23CCCCC[C@@H]2CCC[C@@H]3C(F)(F)F)n1 | 0 |

C4H3N7O6S2 (±3 kJ/mol)

| isomer | relative enthalpy (kJ/mol) |
| --- | --- |
| NS(=O)(=O)c1nc(O)nnc1S(=O)(=O)c1nnno1 | 0 |
| N#CON(/C(=N/O)S(N)(=O)=O)c1nnsc1[N+](=O)[O-] | 419 |